Calculated bonds broken and formed (isolated molecules, 298.15 K, bond dissociation enthalpies in kJ/mol, ±2 kJ/mol)

COCC=C=CC1CO1 + ammonia (N) -> NCC=C=CC1CO1 + methanol (CO)
Broken: C-O in COCC=C=CC1CO1 303.5, N-H in ammonia (N) 448.6
Formed: C-N in NCC=C=CC1CO1 307.5, O-H in methanol (CO) 438.1
ΔH = 752.1 - 745.6 = 6.5 kJ/mol

COc1ccc(C=C=CN)cc1 + hydrogen fluoride (F) -> COc1ccc(C=C=CF)cc1 + ammonia (N)
Broken: C-N in COc1ccc(C=C=CN)cc1 297.6, F-H in hydrogen fluoride (F) 570.3
Formed: C-F in COc1ccc(C=C=CF)cc1 383.5, N-H in ammonia (N) 448.6
ΔH = 867.9 - 832.1 = 35.8 kJ/mol